Conformers of O=C(NC1CCCC1)[C@H]1CC[C@H]2CCCCS[C@@H]21, computed (gas phase, atoms numbered as in the SMILES, hydrogens last, ±0.4 kJ/mol):

conformer	shape	ΔE (kJ/mol)
1	O1-C2-N3-C4 -9°; C2-N3-C4-C5 -70°; O1-C2-C9-C10 -1°	0.0
2	O1-C2-N3-C4 -10°; C2-N3-C4-C5 163°; O1-C2-C9-C10 -12°	2.9
3	O1-C2-N3-C4 -7°; C2-N3-C4-C5 -77°; O1-C2-C9-C10 -1°	3.3
4	O1-C2-N3-C4 -9°; C2-N3-C4-C5 169°; O1-C2-C9-C10 -12°	9.4
5	O1-C2-N3-C4 2°; C2-N3-C4-C5 80°; O1-C2-C9-C10 -78°	10.6